Enthalpies of isomers of C11H18OS (calculated, isolated molecules, 298.15 K, from a machine-learned potential, ±0.6 kcal/mol):

isomer	enthalpy above the lowest of these (kcal/mol)
C1CC[C@]23SCC[C@H]2CCO[C@@H]3C1	0.0
C1CC[C@H]2CCS[C@]23OCC[C@@H]3C1	5.2